## Calculated electron affinities of radicals (gas phase, 298.15 K, ±0.02 eV)

| radical | anion | electron affinity (eV) |
| --- | --- | --- |
| [NH]C(=O)O | [NH-]C(=O)O | 2.937 |
| NC([O])=O | NC(=O)[O-] | 3.303 |
| O=[N+]([O-])OCC[S] | O=[N+]([O-])OCC[S-] | 2.638 |
| CC(C)C1COC([O])C1 | CC(C)C1COC([O-])C1 | 2.304 |
| C=C[C](OC#N)S(C)=O | C=C[C-](OC#N)S(C)=O | 2.422 |
| [CH2]S(=O)C(C=C)OC#N | C=CC(OC#N)S([CH2-])=O | 2.517 |